Computed bond dissociation enthalpies (isolated molecules, 298.15 K, some bonds left out, ±2 kJ/mol):

**C=CCOC(=O)CCO**

| bond | radicals formed | bond dissociation enthalpy (kJ/mol) |
| --- | --- | --- |
| C-C | [CH]=C + [CH2]OC(=O)CCO | 416.8 |
| C-O | [CH2]C=C + [O]C(=O)CCO | 316.4 |
| C-O | C=CC[O] + O=[C]CCO | 423.6 |
| C-C | C=CCO[C]=O + [CH2]CO | 401.4 |
| C-C | [CH2]C(=O)OCC=C + [CH2]O | 357.2 |
| C-O | [CH2]CC(=O)OCC=C + [OH] | 403.1 |
| C-H | [CH]=CCOC(=O)CCO + [H] | 465.8 |
| C-H | C=[C]COC(=O)CCO + [H] | 459.1 |
| C-H | C=C[CH]OC(=O)CCO + [H] | 349.3 |
| C-H | C=CCOC(=O)[CH]CO + [H] | 402.8 |
| C-H | C=CCOC(=O)C[CH]O + [H] | 396.5 |
| O-H | C=CCOC(=O)CC[O] + [H] | 450.8 |

**C=CCOC(=O)CF**

| bond | radicals formed | bond dissociation enthalpy (kJ/mol) |
| --- | --- | --- |
| C-C | [CH]=C + [CH2]OC(=O)CF | 417.9 |
| C-O | [CH2]C=C + [O]C(=O)CF | 317.4 |
| C-O | C=CC[O] + O=[C]CF | 416.7 |
| C-C | C=CCO[C]=O + [CH2]F | 379.7 |
| C-F | [CH2]C(=O)OCC=C + [F] | 436.6 |
| C-H | [CH]=CCOC(=O)CF + [H] | 466.0 |
| C-H | C=[C]COC(=O)CF + [H] | 459.9 |
| C-H | C=C[CH]OC(=O)CF + [H] | 350.4 |
| C-H | C=CCOC(=O)[CH]F + [H] | 391.5 |

**C=CCOC(=O)CN(C)C**

| bond | radicals formed | bond dissociation enthalpy (kJ/mol) |
| --- | --- | --- |
| C-C | [CH]=C + [CH2]OC(=O)CN(C)C | 415.9 |
| C-O | C=CC[O] + CN(C)C[C]=O | 409.4 |
| C-C | C=CCO[C]=O + [CH2]N(C)C | 349.7 |
| C-N | [CH2]C(=O)OCC=C + C[N]C | 310.9 |
| C-N | C=CCOC(=O)C[N]C + [CH3] | 334.9 |
| C-H | [CH]=CCOC(=O)CN(C)C + [H] | 465.8 |
| C-H | C=[C]COC(=O)CN(C)C + [H] | 458.5 |
| C-H | C=C[CH]OC(=O)CN(C)C + [H] | 350.0 |
| C-H | C=CCOC(=O)[CH]N(C)C + [H] | 339.7 |
| C-H | [CH2]N(C)CC(=O)OCC=C + [H] | 389.4 |

**C=CCOC(=O)COC**

| bond | radicals formed | bond dissociation enthalpy (kJ/mol) |
| --- | --- | --- |
| C-C | [CH]=C + [CH2]OC(=O)COC | 416.5 |
| C-O | [CH2]C=C + COCC([O])=O | 313.5 |
| C-O | C=CC[O] + COC[C]=O | 414.5 |
| C-C | C=CCO[C]=O + [CH2]OC | 366.2 |
| C-O | [CH2]C(=O)OCC=C + C[O] | 331.8 |
| C-O | C=CCOC(=O)C[O] + [CH3] | 356.0 |
| C-H | [CH]=CCOC(=O)COC + [H] | 465.9 |
| C-H | C=[C]COC(=O)COC + [H] | 459.2 |
| C-H | C=C[CH]OC(=O)COC + [H] | 348.9 |
| C-H | C=CCOC(=O)[CH]OC + [H] | 368.6 |
| C-H | [CH2]OCC(=O)OCC=C + [H] | 406.9 |